Computed enthalpies of homolysis of CSCC=NCC(C)C (isolated molecules, 298.15 K, from a machine-learned potential, ±2 kJ/mol)

bond: radicals formed; enthalpy of homolysis (kJ/mol)
C-S: methyl radical, [CH3] + CC(C)CN=CC[S]; 312.7
C-S: C[S] + [CH2]C=NCC(C)C; 262.6
C-C: [CH2]SC + [CH]=NCC(C)C; 348.8
C-N: CSCC=[N] + [CH2]C(C)C; 320.2
C-C: [CH2]N=CCSC + isopropyl radical, C[CH]C; 321.9
C-C: C[CH]CN=CCSC + methyl radical, [CH3]; 373.9
C-H: [CH2]SCC=NCC(C)C + hydrogen atom, [H]; 392.6
C-H: CS[CH]C=NCC(C)C + hydrogen atom, [H]; 353.2
C-H: CSC[C]=NCC(C)C + hydrogen atom, [H]; 408.7
C-H: CSCC=N[CH]C(C)C + hydrogen atom, [H]; 364.1
C-H: CSCC=NC[C](C)C + hydrogen atom, [H]; 407.1
C-H: [CH2]C(C)CN=CCSC + hydrogen atom, [H]; 425.9